Enthalpies of isomers (computed, gas phase, 298.15 K)

C18H30N4O2 (±1 kcal/mol):

isomer: ΔH relative to the lowest isomer listed (kcal/mol)
- C[C@H](C[N+](=O)[O-])[C@]1(C#C[C@H]2CNCC[C@H]3CCC[C@@H]32)CN[C@@H](N)C1: 114.0
- CC(C)c1c(O)cccc1[C@H](NN)N[C@H]1CC[C@H](/C=N/O)[C@@H](C)C1: 68.8
- CC(C)[C@H]1COCC[C@]2(N)[C@@H]([C@@H](O)c3cccnn3)CCNC[C@H]12: 61.1
- CNc1nnccc1CN1CCC[C@H](OC[C@H]2CCCCCO2)C1: 56.2
- Nc1nccc(O[C@]2(N)CCC[C@@H](CCO)[C@H]3CCCC[C@H]3C2)n1: 0.0

C4H3F3O3 (±0.5 kcal/mol):

- O=CCC(=O)OC(F)(F)F: 9.1
- O=C(O)/C=C/OC(F)(F)F: 7.5
- O=C(O)CC(=O)C(F)(F)F: 4.1
- O=C(O)C(=O)CC(F)(F)F: 0.0

CH4BNO3 (±0.16 kcal/mol):

- O/N=C\B(O)O: 0.7
- O/N=C/B(O)O: 0.0